## Bond lengths and angles (computed, isolated molecules, atoms numbered as in the SMILES, hydrogens last)

### Cc1cc(B(O)O)c(S(N)(=O)=O)cc1N

bond	length (Å)
C1-C2	1.499
C2:C3	1.389
C3:C4	1.401
C4-B5	1.574
B5-O6	1.359
B5-O7	1.366
C4:C8	1.407
C8-S9	1.774
S9-N10	1.632
S9=O11	1.423
S9=O12	1.436
C8:C13	1.386
C13:C14	1.396
C14-N15	1.386
C14:C2	1.401
C1-H16	1.087
C1-H17	1.093
C1-H18	1.091
C3-H19	1.082
O6-H20	0.970
O7-H21	0.960
N10-H22	1.012
N10-H23	1.010
C13-H24	1.081
N15-H25	1.005
N15-H26	1.005

angle	value (degrees)
C1-C2-C3	121.4
C1-C2-C14	120.0
C3-C2-C14	118.6
C2-C3-C4	124.1
C3-C4-B5	116.2
C3-C4-C8	115.3
B5-C4-C8	128.5
C4-B5-O6	126.5
C4-B5-O7	115.9
O6-B5-O7	117.6
C4-C8-S9	122.5
C4-C8-C13	122.4
S9-C8-C13	115.2
C8-S9-N10	107.6

### N/C=C/CBr

bond	length (Å)
N1-C2	1.386
C2=C3	1.339
C3-C4	1.473
C4-Br5	1.979
N1-H6	1.006
N1-H7	1.005
C2-H8	1.083
C3-H9	1.083
C4-H10	1.084
C4-H11	1.085

angle	value (degrees)
N1-C2-C3	125.8
C2-C3-C4	121.7
C3-C4-Br5	111.8